## Geometry (calculated, isolated molecules, Å, at the energy minimum)

### O=C(NCC(F)(F)F)OCCO, C5H8F3NO3

Rotational constants (GHz): 2.492, 0.385, 0.367

20
O=C(NCC(F)(F)F)OCCO
C -0.028 -0.041 0.098
O 0.552 -0.711 -0.731
C 1.967 0.367 1.306
F -1.240 1.582 -2.456
C -2.381 1.077 -1.992
C -2.152 -0.106 -1.077
H -1.708 0.892 0.743
H -1.629 -0.876 -1.639
H 1.700 -1.392 2.483
O 2.629 -1.920 0.700
H 3.378 -0.895 2.261
C 2.421 -1.009 1.752
H -3.127 -0.479 -0.770
F -3.021 2.064 -1.346
H 2.428 0.633 0.357
N -1.353 0.249 0.059
F -3.134 0.723 -3.035
O 0.532 0.493 1.190
H 1.946 -1.757 0.037
H 2.219 1.107 2.060

### CC(C)C(=O)CCC(=O)CN, C8H15NO2

Rotational constants (GHz): 2.075, 0.555, 0.539

26
CC(C)C(=O)CCC(=O)CN
H -1.083 0.429 1.547
H -2.566 -1.330 0.361
H 2.194 2.002 -1.188
H -1.283 -3.365 0.934
N 3.732 1.735 0.197
H -2.167 1.206 0.411
H -0.336 2.778 1.060
H -0.188 2.377 -0.646
H -2.693 -1.643 -2.114
O -0.143 -0.141 -1.379
H 2.289 3.238 0.038
H -2.524 -3.206 -1.308
C -1.662 -1.566 -0.206
C -0.917 -0.271 -0.454
H 0.136 -2.719 0.100
C -0.136 1.963 0.360
H -1.128 -2.452 -2.093
H -0.446 -1.944 1.572
C -2.027 -2.258 -1.510
H 3.821 0.747 -0.003
C -1.143 0.847 0.541
C 2.389 2.161 -0.125
H 3.880 1.816 1.195
C 1.272 1.470 0.630
C -0.759 -2.450 0.660
O 1.489 0.577 1.420